A relaxed molecule, calculated positions (bohr). Atoms in the order of the SMILES, hydrogens last

19
C7H9F2N
C 1.286 0.958 5.248
C 1.875 -0.938 3.684
C 3.987 -2.763 4.116
N 0.404 -1.493 1.532
C -0.018 0.286 -0.042
C -1.615 -0.145 -2.240
C -2.114 1.668 -3.924
C -3.755 1.211 -6.156
F -2.457 1.696 -8.320
F -5.755 2.826 -6.127
H -0.333 2.153 4.898
H 2.369 1.273 6.949
H 3.238 -4.675 4.268
H 5.293 -2.741 2.524
H 5.018 -2.299 5.830
H 0.798 2.168 0.204
H -2.391 -2.028 -2.445
H -1.350 3.558 -3.740
H -4.480 -0.713 -6.256

Bonds of each atom but hydrogen, with their lengths:
C1: C2 2.527, H11 2.042, H12 2.041
C2: C1 2.527, C3 2.824, N4 2.665
C3: C2 2.824, H13 2.059, H14 2.059, H15 2.053
N4: C2 2.665, C5 2.413
C5: N4 2.413, C6 2.751, H16 2.066
C6: C5 2.751, C7 2.524, H17 2.047
C7: C6 2.524, C8 2.808, H18 2.047
C8: C7 2.808, F9 2.570, F10 2.571, H19 2.058
F9: C8 2.570
F10: C8 2.571

Double bonds: C1=C2, N4=C5, C6=C7

SMILES: C=C(C)/N=C/C=C/C(F)F